Calculated conformers (gas phase, atoms numbered as in the SMILES, hydrogens last, ±0.1 kcal/mol):

**CS[C@@]1(OC[C@@H]2CC[C@H](C)CO2)CNC[C@@H]1OCN**

{"conformer": "1", "shape": "C1-S2-C3-O4 68°; S2-C3-O4-C5 -75°; C3-O4-C5-C6 -140°; O4-C5-C6-C7 -75°; C15-C16-O17-C18 98°; C5 on C6 equatorial; C10 on C9 axial", "delta_e_kcal_per_mol": 0.00}
{"conformer": "2", "shape": "C1-S2-C3-O4 -52°; S2-C3-O4-C5 -52°; C3-O4-C5-C6 157°; O4-C5-C6-C7 51°; C15-C16-O17-C18 123°", "delta_e_kcal_per_mol": 2.68}
{"conformer": "3", "shape": "C1-S2-C3-O4 -54°; S2-C3-O4-C5 -59°; C3-O4-C5-C6 155°; O4-C5-C6-C7 49°; C15-C16-O17-C18 151°", "delta_e_kcal_per_mol": 2.74}
{"conformer": "4", "shape": "C1-S2-C3-O4 -113°; S2-C3-O4-C5 70°; C3-O4-C5-C6 -177°; O4-C5-C6-C7 54°; C15-C16-O17-C18 165°", "delta_e_kcal_per_mol": 4.16}
{"conformer": "5", "shape": "C1-S2-C3-O4 -56°; S2-C3-O4-C5 174°; C3-O4-C5-C6 171°; O4-C5-C6-C7 -69°; C15-C16-O17-C18 163°", "delta_e_kcal_per_mol": 4.26}

**CS[C@@]1(OC[C@H]2CC[C@@H](C)CO2)CNC[C@@H]1OCN**

{"conformer": "1", "shape": "C1-S2-C3-O4 -95°; S2-C3-O4-C5 65°; C3-O4-C5-C6 173°; O4-C5-C6-C7 -179°; C15-C16-O17-C18 162°; C5 on C6 axial; C10 on C9 equatorial; hydrogen bond N19-H···O12 2.22 Å", "delta_e_kcal_per_mol": 0.00}
{"conformer": "2", "shape": "C1-S2-C3-O4 -94°; S2-C3-O4-C5 60°; C3-O4-C5-C6 174°; O4-C5-C6-C7 -57°; C15-C16-O17-C18 157°; C5 on C6 equatorial; C10 on C9 axial", "delta_e_kcal_per_mol": 0.76}
{"conformer": "3", "shape": "C1-S2-C3-O4 -56°; S2-C3-O4-C5 -62°; C3-O4-C5-C6 177°; O4-C5-C6-C7 -56°; C15-C16-O17-C18 -52°; hydrogen bond N19-H···O4 2.24 Å", "delta_e_kcal_per_mol": 3.44}
{"conformer": "4", "shape": "C1-S2-C3-O4 -109°; S2-C3-O4-C5 67°; C3-O4-C5-C6 -171°; O4-C5-C6-C7 69°; C15-C16-O17-C18 164°", "delta_e_kcal_per_mol": 4.34}
{"conformer": "5", "shape": "C1-S2-C3-O4 46°; S2-C3-O4-C5 63°; C3-O4-C5-C6 178°; O4-C5-C6-C7 -61°; C15-C16-O17-C18 82°; C5 on C6 axial; C10 on C9 equatorial", "delta_e_kcal_per_mol": 4.53}

**CS[C@@]1(Oc2ncc[nH]2)CCCCS1**

{"conformer": "1", "shape": "C1-S2-C3-O4 55°; S2-C3-O4-C5 77°; C3-O4-C5-N6 121°; S2 on C3 equatorial; O4 on C3 axial", "delta_e_kcal_per_mol": 0.00}
{"conformer": "2", "shape": "C1-S2-C3-O4 -106°; S2-C3-O4-C5 54°; C3-O4-C5-N6 43°; S2 on C3 equatorial; O4 on C3 axial", "delta_e_kcal_per_mol": 1.88}
{"conformer": "3", "shape": "C1-S2-C3-O4 55°; S2-C3-O4-C5 81°; C3-O4-C5-N6 116°; S2 on C3 axial; O4 on C3 equatorial", "delta_e_kcal_per_mol": 1.91}
{"conformer": "4", "shape": "C1-S2-C3-O4 -107°; S2-C3-O4-C5 58°; C3-O4-C5-N6 30°; S2 on C3 equatorial; O4 on C3 axial", "delta_e_kcal_per_mol": 1.94}
{"conformer": "5", "shape": "C1-S2-C3-O4 56°; S2-C3-O4-C5 51°; C3-O4-C5-N6 45°; S2 on C3 axial; O4 on C3 equatorial", "delta_e_kcal_per_mol": 2.00}

**CS[C@@]1(P(C)C)C[C@@](O)(CCC[C@]23CCCC[C@H]2CCOC3)[C@@H]1N**

{"conformer": "1", "shape": "C1-S2-C3-P4 89°; S2-C3-P4-C5 56°; C7-C8-O9-H36 -175°; C7-C8-C10-C11 174°; C8-C10-C11-C12 -165°; C12 on C13 equatorial; C22 on C13 axial; C19 on C18 equatorial; C12 on C13 axial; C14 on C13 equatorial; C17 on C18 axial", "delta_e_kcal_per_mol": 0.00}
{"conformer": "2", "shape": "C1-S2-C3-P4 85°; S2-C3-P4-C5 58°; C7-C8-O9-H36 -173°; C7-C8-C10-C11 169°; C8-C10-C11-C12 -174°", "delta_e_kcal_per_mol": 2.28}
{"conformer": "3", "shape": "C1-S2-C3-P4 89°; S2-C3-P4-C5 -43°; C7-C8-O9-H36 -149°; C7-C8-C10-C11 -180°; C8-C10-C11-C12 -67°", "delta_e_kcal_per_mol": 2.34}
{"conformer": "4", "shape": "C1-S2-C3-P4 -100°; S2-C3-P4-C5 161°; C7-C8-O9-H36 164°; C7-C8-C10-C11 -79°; C8-C10-C11-C12 63°; C12 on C13 equatorial; C22 on C13 axial; C19 on C18 equatorial; C12 on C13 axial; C14 on C13 equatorial; C17 on C18 axial; hydrogen bond N24-H···O9 2.16 Å", "delta_e_kcal_per_mol": 2.48}
{"conformer": "5", "shape": "C1-S2-C3-P4 -67°; S2-C3-P4-C5 -70°; C7-C8-O9-H36 -158°; C7-C8-C10-C11 47°; C8-C10-C11-C12 177°", "delta_e_kcal_per_mol": 3.27}

**CS[C@@]1(P(C)C)CC[C@@]1(N[C@@H](N)C(C)C)C(=O)[C@@H](C#N)NC(C)=O**

{"conformer": "1", "shape": "C1-S2-C3-P4 49°; S2-C3-P4-C5 159°; C8-C9-N10-C11 60°; C9-N10-C11-N12 46°; N10-C11-N12-H40 -161°", "delta_e_kcal_per_mol": 0.00}
{"conformer": "2", "shape": "C1-S2-C3-P4 -141°; S2-C3-P4-C5 60°; C8-C9-N10-C11 59°; C9-N10-C11-N12 166°; N10-C11-N12-H40 -60°", "delta_e_kcal_per_mol": 1.35}
{"conformer": "3", "shape": "C1-S2-C3-P4 -122°; S2-C3-P4-C5 64°; C8-C9-N10-C11 75°; C9-N10-C11-N12 57°; N10-C11-N12-H40 -162°", "delta_e_kcal_per_mol": 2.55}
{"conformer": "4", "shape": "C1-S2-C3-P4 -79°; S2-C3-P4-C5 -72°; C8-C9-N10-C11 55°; C9-N10-C11-N12 57°; N10-C11-N12-H40 47°", "delta_e_kcal_per_mol": 5.54}
{"conformer": "5", "shape": "C1-S2-C3-P4 -70°; S2-C3-P4-C5 -73°; C8-C9-N10-C11 56°; C9-N10-C11-N12 52°; N10-C11-N12-H40 -174°; hydrogen bond N21-H···N12 2.07 Å", "delta_e_kcal_per_mol": 6.05}

**CS[C@@]1(P(C)C)CC[C@@]1(N[C@H](N)C(C)C)C(=O)[C@@H](C#N)NC(C)=O**

{"conformer": "1", "shape": "C1-S2-C3-P4 -162°; S2-C3-P4-C5 175°; C8-C9-N10-C11 53°; C9-N10-C11-N12 -94°; N10-C11-N12-H40 -178°; hydrogen bond N10-H···O24 2.29 Å", "delta_e_kcal_per_mol": 0.00}
{"conformer": "2", "shape": "C1-S2-C3-P4 -75°; S2-C3-P4-C5 -73°; C8-C9-N10-C11 71°; C9-N10-C11-N12 -49°; N10-C11-N12-H40 -52°", "delta_e_kcal_per_mol": 3.74}
{"conformer": "3", "shape": "C1-S2-C3-P4 61°; S2-C3-P4-C5 163°; C8-C9-N10-C11 70°; C9-N10-C11-N12 18°; N10-C11-N12-H40 155°; hydrogen bond N10-H···O24 2.01 Å", "delta_e_kcal_per_mol": 3.80}
{"conformer": "4", "shape": "C1-S2-C3-P4 45°; S2-C3-P4-C5 151°; C8-C9-N10-C11 69°; C9-N10-C11-N12 -157°; N10-C11-N12-H40 57°", "delta_e_kcal_per_mol": 4.20}
{"conformer": "5", "shape": "C1-S2-C3-P4 -102°; S2-C3-P4-C5 155°; C8-C9-N10-C11 75°; C9-N10-C11-N12 61°; N10-C11-N12-H40 -68°", "delta_e_kcal_per_mol": 7.79}